Conformers (calculated, gas phase, atoms numbered as in the SMILES, hydrogens last, ±0.1 kcal/mol):

O=C(S)C[SiH3]

conformer: shape | energy above the lowest (kcal/mol)
1: O1-C2-S3-H6 0°; O1-C2-C4-Si5 -1° | 0.00
2: O1-C2-S3-H6 179°; O1-C2-C4-Si5 -99° | 0.21
3: O1-C2-S3-H6 -180°; O1-C2-C4-Si5 0° | 1.03

11
O=C(S)C[SiH3] conformer 1, 0.00 kcal/mol
O 0.05 -0.24 -1.75
C -0.61 -0.54 -0.79
S -2.07 -1.56 -0.91
C -0.30 -0.10 0.62
Si 1.26 0.96 0.67
H -1.97 -1.71 -2.24
H -1.16 0.45 1.01
H -0.19 -0.98 1.25
H 2.42 0.19 0.20
H 1.08 2.18 -0.14
H 1.48 1.35 2.08

11
O=C(S)C[SiH3] conformer 2, 0.21 kcal/mol
O -2.20 -0.58 -0.85
C -1.43 -0.05 -0.09
S -1.82 -0.06 1.66
C -0.15 0.61 -0.51
Si 1.35 -0.51 -0.23
H -0.73 0.59 2.08
H -0.23 0.82 -1.58
H 0.01 1.54 0.02
H 1.59 -0.66 1.21
H 1.11 -1.83 -0.84
H 2.52 0.13 -0.86

11
O=C(S)C[SiH3] conformer 3, 1.03 kcal/mol
O -1.27 0.70 1.33
C -0.95 -0.32 0.78
S -1.83 -1.82 1.19
C 0.15 -0.41 -0.24
Si 0.94 1.28 -0.52
H -1.16 -2.63 0.37
H -0.26 -0.80 -1.18
H 0.89 -1.13 0.09
H 1.54 1.78 0.73
H -0.06 2.24 -1.03
H 2.00 1.11 -1.53

O=C(S)Cc1ccc(Cl)cc1

1: O1-C2-S3-H12 3°; O1-C2-C4-C5 -88°; C2-C4-C5-C6 -107° | 0.00
2: O1-C2-S3-H12 175°; O1-C2-C4-C5 -126°; C2-C4-C5-C6 -117° | 0.70
3: O1-C2-S3-H12 0°; O1-C2-C4-C5 0°; C2-C4-C5-C6 -89° | 0.78
4: O1-C2-S3-H12 -180°; O1-C2-C4-C5 0°; C2-C4-C5-C6 89° | 1.65

18
O=C(S)Cc1ccc(Cl)cc1 conformer 1, 0.00 kcal/mol
O -1.20 -1.91 -2.15
C -0.13 -1.40 -2.01
S 0.64 -0.38 -3.26
C 0.69 -1.49 -0.74
C 0.30 -0.38 0.20
C 1.14 0.70 0.42
C 0.77 1.73 1.27
C -0.46 1.68 1.90
Cl -0.94 2.96 2.97
C -1.33 0.61 1.69
C -0.94 -0.42 0.84
H -0.40 -0.46 -4.10
H 0.48 -2.47 -0.30
H 1.75 -1.43 -0.97
H 2.10 0.74 -0.07
H 1.43 2.57 1.45
H -2.29 0.59 2.19
H -1.61 -1.25 0.67

18
O=C(S)Cc1ccc(Cl)cc1 conformer 2, 0.70 kcal/mol
O 3.24 -0.81 -1.49
C 2.33 -1.03 -0.74
S 2.66 -1.29 0.99
C 0.88 -1.14 -1.20
C -0.06 -0.24 -0.45
C -1.09 -0.75 0.33
C -1.94 0.09 1.04
C -1.76 1.46 0.96
Cl -2.81 2.51 1.83
C -0.74 2.00 0.18
C 0.11 1.15 -0.52
H 1.39 -1.37 1.39
H 0.89 -0.90 -2.27
H 0.57 -2.18 -1.09
H -1.23 -1.82 0.39
H -2.74 -0.32 1.64
H -0.61 3.07 0.13
H 0.90 1.57 -1.12

18
O=C(S)Cc1ccc(Cl)cc1 conformer 3, 0.78 kcal/mol
O -1.44 -1.22 1.72
C -1.91 -0.15 1.47
S -3.40 0.47 2.25
C -1.32 0.86 0.49
C -0.06 0.37 -0.16
C 1.18 0.61 0.43
C 2.35 0.15 -0.16
C 2.27 -0.57 -1.35
Cl 3.72 -1.14 -2.10
C 1.05 -0.82 -1.95
C -0.11 -0.35 -1.35
H -3.58 -0.64 2.98
H -2.09 1.07 -0.25
H -1.15 1.79 1.04
H 1.24 1.16 1.35
H 3.31 0.33 0.29
H 1.01 -1.38 -2.88
H -1.07 -0.55 -1.82

18
O=C(S)Cc1ccc(Cl)cc1 conformer 4, 1.65 kcal/mol
O -2.20 1.42 0.28
C -1.41 1.66 1.15
S -1.83 2.86 2.40
C -0.04 1.00 1.27
C 0.23 0.01 0.18
C 0.82 0.42 -1.01
C 1.05 -0.48 -2.04
C 0.68 -1.81 -1.87
Cl 0.97 -2.95 -3.14
C 0.08 -2.24 -0.69
C -0.14 -1.32 0.32
H -0.69 2.77 3.09
H 0.70 1.79 1.28
H -0.00 0.52 2.25
H 1.10 1.46 -1.15
H 1.51 -0.17 -2.97
H -0.20 -3.28 -0.58
H -0.61 -1.66 1.24

O=C(S)Cc1ccc(F)cc1

1: O1-C2-S3-H12 -3°; O1-C2-C4-C5 88°; C2-C4-C5-C6 -71° | 0.00
2: O1-C2-S3-H12 2°; O1-C2-C4-C5 48°; C2-C4-C5-C6 109° | 0.46
3: O1-C2-S3-H12 175°; O1-C2-C4-C5 -128°; C2-C4-C5-C6 -117° | 0.67
4: O1-C2-S3-H12 180°; O1-C2-C4-C5 0°; C2-C4-C5-C6 -89° | 1.64

18
O=C(S)Cc1ccc(F)cc1 conformer 1, 0.00 kcal/mol
O -0.80 -2.90 -0.78
C -0.88 -1.83 -1.33
S -0.22 -1.51 -2.96
C -1.52 -0.61 -0.70
C -0.48 0.15 0.09
C 0.01 -0.38 1.28
C 0.99 0.30 2.01
C 1.45 1.51 1.52
F 2.39 2.16 2.22
C 0.98 2.06 0.35
C 0.01 1.37 -0.37
H 0.30 -2.74 -3.09
H -2.32 -0.97 -0.05
H -1.95 0.03 -1.47
H -0.36 -1.33 1.64
H 1.38 -0.10 2.93
H 1.37 3.01 0.01
H -0.36 1.79 -1.29

18
O=C(S)Cc1ccc(F)cc1 conformer 2, 0.46 kcal/mol
O -0.68 -2.66 0.09
C -0.32 -2.19 -0.96
S 0.53 -3.14 -2.21
C -0.56 -0.75 -1.38
C -0.21 0.23 -0.29
C 0.92 1.04 -0.42
C 1.27 1.94 0.57
C 0.48 2.02 1.70
F 0.80 2.89 2.67
C -0.65 1.23 1.87
C -0.98 0.33 0.86
H 0.47 -4.28 -1.52
H -1.63 -0.69 -1.61
H -0.01 -0.53 -2.29
H 1.53 0.96 -1.31
H 2.14 2.58 0.48
H -1.24 1.32 2.77
H -1.85 -0.30 0.98

18
O=C(S)Cc1ccc(F)cc1 conformer 3, 0.67 kcal/mol
O 1.93 3.10 0.16
C 0.96 2.45 -0.12
S 0.33 2.51 -1.79
C 0.19 1.62 0.89
C -0.03 0.19 0.46
C -1.31 -0.31 0.25
C -1.51 -1.62 -0.17
C -0.41 -2.42 -0.37
F -0.59 -3.69 -0.77
C 0.88 -1.96 -0.17
C 1.06 -0.65 0.24
H -0.62 1.58 -1.63
H 0.77 1.67 1.81
H -0.77 2.11 1.07
H -2.17 0.33 0.42
H -2.50 -2.02 -0.33
H 1.72 -2.62 -0.34
H 2.07 -0.27 0.40

18
O=C(S)Cc1ccc(F)cc1 conformer 4, 1.64 kcal/mol
O 0.87 -1.89 -1.61
C 1.11 -2.12 -0.46
S 1.98 -3.63 -0.05
C 0.73 -1.23 0.71
C 0.01 0.02 0.28
C 0.73 1.17 -0.04
C 0.08 2.32 -0.46
C -1.30 2.29 -0.57
F -1.94 3.40 -0.98
C -2.04 1.17 -0.26
C -1.37 0.03 0.16
H 2.02 -3.44 1.27
H 0.12 -1.82 1.39
H 1.65 -0.99 1.25
H 1.81 1.17 0.05
H 0.62 3.22 -0.71
H -3.12 1.19 -0.36
H -1.94 -0.86 0.40

C#CCC(=O)SCCC

1: C2-C3-C4-O5 -91°; C3-C4-S6-C7 -176°; C4-S6-C7-C8 79°; S6-C7-C8-C9 180° | 0.00
2: C2-C3-C4-O5 -94°; C3-C4-S6-C7 -175°; C4-S6-C7-C8 97°; S6-C7-C8-C9 -65° | 0.14
3: C2-C3-C4-O5 -95°; C3-C4-S6-C7 -179°; C4-S6-C7-C8 -81°; S6-C7-C8-C9 180° | 0.17
4: C2-C3-C4-O5 -2°; C3-C4-S6-C7 -179°; C4-S6-C7-C8 81°; S6-C7-C8-C9 180° | 0.20
5: C2-C3-C4-O5 -25°; C3-C4-S6-C7 177°; C4-S6-C7-C8 100°; S6-C7-C8-C9 -65° | 0.51

19
C#CCC(=O)SCCC conformer 1, 0.00 kcal/mol
C -1.11 3.30 1.95
C -0.04 2.76 1.82
C 1.24 2.09 1.64
C 1.04 0.74 0.96
O 0.86 -0.28 1.58
S 1.10 0.84 -0.80
C 0.70 -0.88 -1.20
C -0.78 -1.19 -1.09
C -1.06 -2.65 -1.44
H -2.05 3.78 2.08
H 1.70 1.90 2.61
H 1.90 2.71 1.04
H 1.07 -1.04 -2.21
H 1.28 -1.50 -0.52
H -1.34 -0.53 -1.76
H -1.12 -0.98 -0.08
H -0.52 -3.31 -0.77
H -2.12 -2.88 -1.35
H -0.75 -2.88 -2.46

19
C#CCC(=O)SCCC conformer 2, 0.14 kcal/mol
C 0.58 -0.72 -3.40
C 1.33 -0.34 -2.53
C 2.21 0.13 -1.47
C 1.39 0.50 -0.23
O 1.02 1.63 -0.02
S 1.06 -0.89 0.81
C -0.03 -0.12 2.03
C -1.51 -0.34 1.74
C -1.99 0.33 0.47
H -0.08 -1.06 -4.16
H 2.93 -0.65 -1.21
H 2.75 1.02 -1.78
H 0.25 -0.56 2.99
H 0.22 0.94 2.04
H -2.07 0.04 2.60
H -1.71 -1.42 1.70
H -3.06 0.17 0.32
H -1.80 1.40 0.50
H -1.47 -0.07 -0.40

19
C#CCC(=O)SCCC conformer 3, 0.17 kcal/mol
C 2.39 2.08 3.27
C 1.55 2.24 2.42
C 0.54 2.41 1.38
C 0.46 1.17 0.50
O 1.06 1.07 -0.54
S -0.59 -0.09 1.16
C -0.39 -1.33 -0.13
C -1.26 -1.09 -1.35
C -1.04 -2.16 -2.41
H 3.13 1.94 4.02
H -0.43 2.60 1.84
H 0.80 3.25 0.74
H 0.67 -1.35 -0.40
H -0.64 -2.28 0.34
H -2.30 -1.05 -1.05
H -1.01 -0.11 -1.76
H 0.00 -2.19 -2.72
H -1.65 -1.97 -3.29
H -1.30 -3.15 -2.02

19
C#CCC(=O)SCCC conformer 4, 0.20 kcal/mol
C 4.08 -0.29 2.17
C 3.04 0.30 2.05
C 1.78 1.02 1.91
C 0.99 0.60 0.68
O 1.36 -0.21 -0.13
S -0.56 1.47 0.56
C -1.19 0.72 -0.95
C -1.83 -0.64 -0.73
C -2.35 -1.22 -2.04
H 5.00 -0.82 2.27
H 1.96 2.09 1.84
H 1.15 0.86 2.79
H -1.92 1.43 -1.34
H -0.36 0.66 -1.65
H -2.64 -0.55 -0.01
H -1.08 -1.31 -0.30
H -1.54 -1.33 -2.76
H -2.80 -2.20 -1.88
H -3.11 -0.57 -2.48

C#CCC(=O)SCCO

1: C2-C3-C4-O5 -17°; C3-C4-S6-C7 178°; C4-S6-C7-C8 82°; S6-C7-C8-O9 62°; C7-C8-O9-H17 -66° | 0.00
2: C2-C3-C4-O5 -93°; C3-C4-S6-C7 -178°; C4-S6-C7-C8 -82°; S6-C7-C8-O9 -62°; C7-C8-O9-H17 66° | 0.01
3: C2-C3-C4-O5 -95°; C3-C4-S6-C7 180°; C4-S6-C7-C8 86°; S6-C7-C8-O9 -57°; C7-C8-O9-H17 -36°; hydrogen bond O9-H···O5 2.11 Å | 0.14
4: C2-C3-C4-O5 95°; C3-C4-S6-C7 176°; C4-S6-C7-C8 -80°; S6-C7-C8-O9 180°; C7-C8-O9-H17 -74° | 0.43
5: C2-C3-C4-O5 -5°; C3-C4-S6-C7 -180°; C4-S6-C7-C8 81°; S6-C7-C8-O9 -179°; C7-C8-O9-H17 74° | 0.60

17
C#CCC(=O)SCCO conformer 1, 0.00 kcal/mol
C 0.07 3.66 1.92
C -0.45 2.59 1.71
C -1.08 1.30 1.46
C -0.57 0.62 0.20
O 0.02 1.18 -0.69
S -0.99 -1.11 0.16
C -0.31 -1.52 -1.46
C 1.19 -1.79 -1.40
O 1.50 -2.89 -0.57
H 0.53 4.60 2.10
H -2.16 1.41 1.35
H -0.92 0.63 2.31
H -0.84 -2.42 -1.78
H -0.53 -0.70 -2.14
H 1.71 -0.88 -1.08
H 1.54 -2.05 -2.40
H 1.27 -2.65 0.33

17
C#CCC(=O)SCCO conformer 2, 0.01 kcal/mol
C 1.92 -1.07 3.39
C 0.96 -0.54 2.89
C -0.19 0.10 2.26
C 0.11 0.40 0.80
O 0.55 1.45 0.42
S -0.25 -0.97 -0.27
C 0.29 -0.25 -1.84
C -0.77 0.63 -2.47
O -1.94 -0.08 -2.79
H 2.76 -1.54 3.84
H -0.40 1.06 2.75
H -1.06 -0.54 2.34
H 1.21 0.31 -1.65
H 0.51 -1.10 -2.49
H -0.39 1.03 -3.41
H -0.98 1.48 -1.81
H -2.34 -0.38 -1.96

17
C#CCC(=O)SCCO conformer 3, 0.14 kcal/mol
C 3.30 -0.52 -1.19
C 2.77 -0.30 -0.13
C 2.09 -0.02 1.13
C 0.62 0.31 0.88
O 0.22 1.45 0.79
S -0.40 -1.12 0.76
C -2.00 -0.33 0.49
C -2.30 -0.01 -0.96
O -1.33 0.80 -1.58
H 3.77 -0.72 -2.12
H 2.16 -0.89 1.79
H 2.53 0.84 1.62
H -2.75 -1.02 0.89
H -2.02 0.58 1.10
H -3.29 0.45 -1.00
H -2.34 -0.93 -1.55
H -1.01 1.44 -0.93

17
C#CCC(=O)SCCO conformer 4, 0.43 kcal/mol
C -1.41 0.06 -3.32
C -1.49 -0.66 -2.36
C -1.56 -1.52 -1.18
C -0.86 -0.87 -0.00
O -1.44 -0.21 0.83
S 0.89 -1.16 0.02
C 1.31 -0.14 1.45
C 1.41 1.33 1.07
O 1.74 2.12 2.20
H -1.34 0.70 -4.17
H -1.10 -2.49 -1.40
H -2.60 -1.68 -0.90
H 2.27 -0.50 1.82
H 0.55 -0.30 2.21
H 2.20 1.48 0.35
H 0.47 1.65 0.62
H 0.96 2.19 2.76

C#CCC(=O)SCCOC

1: C2-C3-C4-O5 -84°; C3-C4-S6-C7 -178°; C4-S6-C7-C8 -84°; S6-C7-C8-O9 -67°; C7-C8-O9-C10 176° | 0.00
2: C2-C3-C4-O5 -30°; C3-C4-S6-C7 176°; C4-S6-C7-C8 -83°; S6-C7-C8-O9 -67°; C7-C8-O9-C10 175° | 0.00
3: C2-C3-C4-O5 12°; C3-C4-S6-C7 -178°; C4-S6-C7-C8 -85°; S6-C7-C8-O9 -67°; C7-C8-O9-C10 176° | 0.04
4: C2-C3-C4-O5 -88°; C3-C4-S6-C7 -178°; C4-S6-C7-C8 -83°; S6-C7-C8-O9 -177°; C7-C8-O9-C10 -177° | 0.16
5: C2-C3-C4-O5 -2°; C3-C4-S6-C7 178°; C4-S6-C7-C8 -81°; S6-C7-C8-O9 180°; C7-C8-O9-C10 -82° | 0.61